Conformers of C[Si](C)(C)c1sncc1C(=O)N[C@H](N)c1nn[nH]n1, calculated (gas phase, atoms numbered as in the SMILES, hydrogens last, machine-learned potential, ±0.004 eV):

{"conformer": "1", "shape": "C1-Si2-C5-S6 -5°; C8-C9-C10-O11 -168°; C9-C10-N12-C13 176°; C10-N12-C13-N14 -67°; N12-C13-N14-H32 -57°", "relative_energy_ev": 0.000}
{"conformer": "2", "shape": "C1-Si2-C5-S6 -4°; C8-C9-C10-O11 -170°; C9-C10-N12-C13 177°; C10-N12-C13-N14 -70°; N12-C13-N14-H32 -174°", "relative_energy_ev": 0.039}
{"conformer": "3", "shape": "C1-Si2-C5-S6 -124°; C8-C9-C10-O11 -163°; C9-C10-N12-C13 176°; C10-N12-C13-N14 -68°; N12-C13-N14-H32 -171°", "relative_energy_ev": 0.046}
{"conformer": "4", "shape": "C1-Si2-C5-S6 124°; C8-C9-C10-O11 157°; C9-C10-N12-C13 -173°; C10-N12-C13-N14 -164°; N12-C13-N14-H32 -164°", "relative_energy_ev": 0.068}
{"conformer": "5", "shape": "C1-Si2-C5-S6 -4°; C8-C9-C10-O11 -172°; C9-C10-N12-C13 -179°; C10-N12-C13-N14 -120°; N12-C13-N14-H32 74°", "relative_energy_ev": 0.095}